**Isomers (computed, isolated molecules, 298.15 K)**

C6H5F5O3 (±0.2 kcal/mol)

isomer,enthalpy above the lowest of these (kcal/mol)
O=C1OC[C@@H](C(F)F)[C@H]1OC(F)(F)F,1.2
O=C1OC[C@@H](C(F)F)[C@@H]1OC(F)(F)F,0.0

C13H22 (±0.2 kcal/mol)

isomer,enthalpy above the lowest of these (kcal/mol)
C1CC[C@@H]2C[C@@H]3CC[C@H]3CC[C@@H]2C1,8.6
C1CC[C@@H]2C[C@H]3CC[C@@H]3CC[C@@H]2C1,7.3
C1CC[C@@H]2C[C@@H]3CC[C@@H]3CC[C@@H]2C1,2.5
C1CC[C@@H]2C[C@@H]3CC[C@@H]3CC[C@H]2C1,0.0

C9H11N (±0.2 kcal/mol)

isomer,enthalpy above the lowest of these (kcal/mol)
CC#C[C@@H]1CC[C@@H]1CC#N,0.7
CC#C[C@@H]1CC[C@H]1CC#N,0.0

C9H14 (±0.19 kcal/mol)

isomer,enthalpy above the lowest of these (kcal/mol)
C=CC/C=C\[C@@H]1C[C@@H]1C,0.9
C=CC/C=C\[C@@H]1C[C@H]1C,0.7
C=CC/C=C/[C@@H]1C[C@@H]1C,0.3
C=CC/C=C/[C@@H]1C[C@H]1C,0.0

C4H9NOS (±0.3 kcal/mol)

isomer,enthalpy above the lowest of these (kcal/mol)
NCSC[C@@H]1CO1,28.7
COC(=N)CSC,5.9
CSCOC(C)=N,4.8
CCC(=N)OCS,2.2
CC(=O)CSCN,0.0

C9H7NO5 (±0.7 kcal/mol)

isomer,enthalpy above the lowest of these (kcal/mol)
COc1ccc(C(=O)C(=O)[N+](=O)[O-])cc1,105.5
O=CCOC(=O)c1cccc([N+](=O)[O-])c1,83.7
CC(=O)c1ccc(C(=O)O)c([N+](=O)[O-])c1,70.9
O=C(O)CC(=O)c1ccc([N+](=O)[O-])cc1,69.3
O=C(O)CC(=O)c1cccc([N+](=O)[O-])c1,68.7
O=C(O)[C@@H]1C(=O)NC(=O)[C@H]1c1ccco1,0.0